# Calculated conformers (gas phase, atoms numbered as in the SMILES, hydrogens last, from a machine-learned potential, ±0.4 kJ/mol)

## CC(=O)NC(C)(C)c1cc2ncnnc2cc1OC(F)(F)F

conformer: shape | energy above the lowest (kJ/mol)
1: C1-C2-N4-C5 179°; C2-N4-C5-C6 -177°; N4-C5-C8-C9 129°; C16-C17-O18-C19 -57°; C17-O18-C19-F20 -42° | 0.0
2: C1-C2-N4-C5 -177°; C2-N4-C5-C6 177°; N4-C5-C8-C9 -128°; C16-C17-O18-C19 53°; C17-O18-C19-F20 -80° | 0.2
3: C1-C2-N4-C5 -176°; C2-N4-C5-C6 -57°; N4-C5-C8-C9 -125°; C16-C17-O18-C19 62°; C17-O18-C19-F20 -74° | 10.0

## OCc1ccc2ccc(O)cc2n1

1: H14-O1-C2-C3 -1°; O1-C2-C3-C4 -179°; C8-C9-O10-H21 180°; hydrogen bond O1-H···N13 1.98 Å | 0.0
2: H14-O1-C2-C3 0°; O1-C2-C3-C4 -180°; C8-C9-O10-H21 0°; hydrogen bond O1-H···N13 1.98 Å | 4.1
3: H14-O1-C2-C3 66°; O1-C2-C3-C4 41°; C8-C9-O10-H21 -180° | 11.7
4: H14-O1-C2-C3 180°; O1-C2-C3-C4 2°; C8-C9-O10-H21 -179° | 12.9
5: H14-O1-C2-C3 180°; O1-C2-C3-C4 0°; C8-C9-O10-H21 1° | 17.1

## CC(C)C=C=CN(C)C

1: C1-C2-C4-C5 5°; C5-C6-N7-C8 139° | 0.0
2: C1-C2-C4-C5 1°; C5-C6-N7-C8 -7° | 0.3
3: C1-C2-C4-C5 -3°; C5-C6-N7-C8 -8° | 0.5
4: C1-C2-C4-C5 115°; C5-C6-N7-C8 139° | 1.3

## C#CCC(O)(O)c1ccccc1

1: C2-C3-C4-O5 -68°; C3-C4-O5-H16 178°; C3-C4-O6-H17 -51°; C3-C4-C7-C8 78° | 0.0
2: C2-C3-C4-O5 -62°; C3-C4-O5-H16 49°; C3-C4-O6-H17 -49°; C3-C4-C7-C8 88° | 5.7
3: C2-C3-C4-O5 -177°; C3-C4-O5-H16 -176°; C3-C4-O6-H17 -54°; C3-C4-C7-C8 -98° | 6.2
4: C2-C3-C4-O5 56°; C3-C4-O5-H16 -43°; C3-C4-O6-H17 177°; C3-C4-C7-C8 111° | 11.3
5: C2-C3-C4-O5 64°; C3-C4-O5-H16 -165°; C3-C4-O6-H17 173°; C3-C4-C7-C8 91° | 13.9

## C=Cc1ccnc(S(=O)(=O)Nc2cc[nH]c2CC)c1

1: C1-C2-C3-C4 174°; N6-C7-S8-O9 169°; C7-S8-N11-C12 59°; S8-N11-C12-C13 -92°; N15-C16-C17-C18 67° | 0.0
2: C1-C2-C3-C4 -3°; N6-C7-S8-O9 169°; C7-S8-N11-C12 59°; S8-N11-C12-C13 -92°; N15-C16-C17-C18 66° | 0.9
3: C1-C2-C3-C4 178°; N6-C7-S8-O9 168°; C7-S8-N11-C12 57°; S8-N11-C12-C13 67°; N15-C16-C17-C18 84° | 7.7
4: C1-C2-C3-C4 3°; N6-C7-S8-O9 61°; C7-S8-N11-C12 -58°; S8-N11-C12-C13 -68°; N15-C16-C17-C18 -79° | 8.6

## FC(F)(F)N1CCC(C2CC2)CC1

1: F1-C2-N5-C6 64°; C7-C8-C9-C10 83°; C2 on N5 equatorial; C9 on C8 axial | 0.0
2: F1-C2-N5-C6 -64°; C7-C8-C9-C10 -45°; C2 on N5 equatorial; C9 on C8 equatorial | 1.1
3: F1-C2-N5-C6 68°; C7-C8-C9-C10 83°; C2 on N5 axial; C9 on C8 equatorial | 1.8
4: F1-C2-N5-C6 68°; C7-C8-C9-C10 -149°; C2 on N5 axial; C9 on C8 equatorial | 8.4
5: F1-C2-N5-C6 -56°; C7-C8-C9-C10 -4°; C2 on N5 equatorial; C9 on C8 axial | 12.9